Reaction thermochemistry, computed (isolated molecules, 298.15 K, ±0.7 kcal/mol)

reaction	reaction enthalpy (kcal/mol)	Gibbs energy of reaction (kcal/mol)	log10 K
c1csc(C2CCCC2)c1 + ClCl ⇌ Clc1csc(C2CCCC2)c1 + Cl	-28.2	-27.9	20.4
c1csc(C2CCCC2)c1 + ClCl ⇌ Clc1ccc(C2CCCC2)s1 + Cl	-25.4	-24.7	18.1
BrC1CCC(Cc2ccccc2)CC1 + N ⇌ NC1CCC(Cc2ccccc2)CC1 + Br	5.7	6.1	-4.5
BrC1CCC(Cc2ccccc2)CC1 + ClCl ⇌ ClC1(Br)CCC(Cc2ccccc2)CC1 + Cl	-28.7	-27.6	20.2
C#CC1CCC(C#CC)CC1 + ClCl ⇌ C#CC1CCC(C#CC)CC1Cl + Cl	-30.0	-29.3	21.5
C#CC1CCC(C#CC)CC1 + C ⇌ C#C + CC#CC1CCC(C)CC1	6.7	6.7	-4.9
C#CC1CCC(C(=O)O)CC1 + ClCl ⇌ C#CC1(Cl)CCC(C(=O)O)CC1 + Cl	-29.3	-28.1	20.6
C#CC1CCC(C(=O)O)CC1 ⇌ C#CC1CCCCC1 + O=C=O	-5.4	-16.0	11.7